**Computed bond lengths and angles (isolated molecules, atoms numbered as in the SMILES, hydrogens last)**

CSN1CC[C@@H](c2ccccc2)CC1=O

bond     length (Å)
C1-S2    1.798
S2-N3    1.700
N3-C4    1.469
C4-C5    1.515
C5-C6    1.530
C6-C7    1.515
C7:C8    1.394
C8:C9    1.394
C9:C10   1.388
C10:C11  1.392
C11:C12  1.388
C6-C13   1.522
C13-C14  1.518
C14=O15  1.216
C14-N3   1.380
C12:C7   1.398

angle      value (degrees)
C1-S2-N3   101.0
S2-N3-C4   116.0
S2-N3-C14  118.1
C4-N3-C14  123.8
N3-C4-C5   112.1
C4-C5-C6   110.5
C5-C6-C7   110.9
C5-C6-C13  107.1
C7-C6-C13  114.2
C6-C7-C8   123.1
C6-C7-C12  118.6
C8-C7-C12  118.3
C7-C8-C9   120.7
C8-C9-C10  120.4

N#C[C@@H]1CCN(Br)C(=O)C1

bond    length (Å)
N1#C2   1.156
C2-C3   1.464
C3-C4   1.525
C4-C5   1.516
C5-N6   1.461
N6-Br7  1.852
N6-C8   1.378
C8=O9   1.210
C8-C10  1.520
C10-C3  1.529

angle      value (degrees)
N1-C2-C3   178.5
C2-C3-C4   111.3
C2-C3-C10  110.4
C4-C3-C10  109.2
C3-C4-C5   109.3
C4-C5-N6   110.7
C5-N6-Br7  113.9
C5-N6-C8   125.2
Br7-N6-C8  115.4
N6-C8-O9   123.2
N6-C8-C10  115.5
O9-C8-C10  121.1
C8-C10-C3  114.1

N#C[C@@H]1CCN(C(=O)O)C(=O)C1

bond     length (Å)
N1#C2    1.156
C2-C3    1.463
C3-C4    1.524
C4-C5    1.511
C5-N6    1.474
N6-C7    1.438
C7=O8    1.198
C7-O9    1.313
N6-C10   1.370
C10=O11  1.228
C10-C12  1.511
C12-C3   1.525

angle       value (degrees)
N1-C2-C3    178.9
C2-C3-C4    111.9
C2-C3-C12   110.5
C4-C3-C12   108.1
C3-C4-C5    109.2
C4-C5-N6    112.7
C5-N6-C7    113.3
C5-N6-C10   123.6
C7-N6-C10   122.9
N6-C7-O8    119.4
N6-C7-O9    116.1
O8-C7-O9    124.6
N6-C10-O11  122.7
N6-C10-C12  119.2

N#C[C@@H]1CCN(C(F)(F)F)C(=O)C1

bond     length (Å)
N1#C2    1.156
C2-C3    1.464
C3-C4    1.524
C4-C5    1.513
C5-N6    1.473
N6-C7    1.427
C7-F8    1.335
C7-F9    1.334
C7-F10   1.320
N6-C11   1.397
C11=O12  1.207
C11-C13  1.514
C13-C3   1.527

angle      value (degrees)
N1-C2-C3   178.5
C2-C3-C4   111.3
C2-C3-C13  110.6
C4-C3-C13  108.7
C3-C4-C5   109.8
C4-C5-N6   111.5
C5-N6-C7   116.4
C5-N6-C11  122.1
C7-N6-C11  115.9
N6-C7-F8   109.3
N6-C7-F9   112.7
N6-C7-F10  111.9
F8-C7-F9   106.8
F8-C7-F10  107.7

N#C[C@@H]1CCN(C(N)=O)C(=O)C1

bond     length (Å)
N1#C2    1.156
C2-C3    1.464
C3-C4    1.522
C4-C5    1.511
C5-N6    1.474
N6-C7    1.435
C7-N8    1.342
C7=O9    1.213
N6-C10   1.376
C10=O11  1.221
C10-C12  1.517
C12-C3   1.524

angle       value (degrees)
N1-C2-C3    178.6
C2-C3-C4    112.0
C2-C3-C12   110.4
C4-C3-C12   107.8
C3-C4-C5    109.0
C4-C5-N6    112.9
C5-N6-C7    112.5
C5-N6-C10   123.0
C7-N6-C10   124.2
N6-C7-N8    116.7
N6-C7-O9    118.7
N8-C7-O9    124.6
N6-C10-O11  123.8
N6-C10-C12  118.7

N#C[C@@H]1CCN(Cc2ccccc2)C(=O)C1

bond     length (Å)
N1#C2    1.156
C2-C3    1.468
C3-C4    1.528
C4-C5    1.514
C5-N6    1.456
N6-C7    1.458
C7-C8    1.506
C8:C9    1.397
C9:C10   1.388
C10:C11  1.393
C11:C12  1.389
C12:C13  1.393
N6-C14   1.358
C14=O15  1.222
C14-C16  1.518
C16-C3   1.528
C13:C8   1.391

angle      value (degrees)
N1-C2-C3   178.2
C2-C3-C4   110.3
C2-C3-C16  111.2
C4-C3-C16  108.1
C3-C4-C5   110.0
C4-C5-N6   112.6
C5-N6-C7   115.4
C5-N6-C14  125.9
C7-N6-C14  118.7
N6-C7-C8   111.7
C7-C8-C9   119.6
C7-C8-C13  121.2
C9-C8-C13  119.2
C8-C9-C10  120.3